# Computed geometry (isolated molecules, Å, at the energy minimum)

26
C10H13FO2
C -1.030 0.879 -3.760
O -0.695 -0.003 2.614
C -0.652 0.646 -2.325
H -0.567 -2.514 2.394
H 2.407 0.772 1.702
C -1.183 0.764 0.040
H -0.369 0.048 3.519
H -1.545 0.010 -4.169
H 1.243 -0.250 -2.781
F 1.669 0.856 3.577
C 0.021 0.145 0.358
H -0.127 -2.446 0.675
H 0.902 -3.336 1.820
C -1.513 1.007 -1.290
H -2.455 1.485 -1.526
C 1.460 0.945 2.208
C 0.436 -0.101 1.793
H -0.149 1.061 -4.373
H -1.697 1.734 -3.856
H 1.824 -0.706 -0.426
H -1.861 1.045 0.832
C 0.892 -0.214 -0.669
H 1.078 1.941 1.991
O 1.088 -1.337 1.951
C 0.558 0.036 -1.993
C 0.265 -2.466 1.693

Structure: CO[C@@](O)(CF)c1ccc(C)cc1